Calculated reaction enthalpies from bond strengths (isolated molecules, 298.15 K, bond dissociation enthalpies in kJ/mol, machine-learned potential, ±1.8 kJ/mol)

N#CC(=O)CCl + Cl → O=C(Cl)CCl + C#N
Broken: C-C in N#CC(=O)CCl 429.8, Cl-H in Cl 431.1
Formed: C-Cl in O=C(Cl)CCl 344.6, C-H in C#N 528.3
ΔH = 860.9 - 872.9 = -12.0 kJ/mol